# Computed proton affinities (isolated molecules, 298.15 K, ±1.9 kJ/mol)

## N#CCNC(N)=O

ion formed,atom,proton affinity (kJ/mol)
N#CCNC(N)=[OH+],O,852

## CSc1cc(O)n[nH]1

ion formed,atom,proton affinity (kJ/mol)
CSc1cc(O)[nH+][nH]1,N,912
C[SH+]c1cc(O)n[nH]1,S,797
CSc1cc([OH2+])n[nH]1,O,738

## CC(C)C1CCCC(CO)C1

ion formed,atom,proton affinity (kJ/mol)
CC(C)C1CCCC(C[OH2+])C1,O,804